Calculated positions (Å), relaxed molecules. Atoms in no particular order

atom,x (Å),y (Å),z (Å)
H1,1.192,2.457,-1.330
H2,1.288,0.919,1.915
H3,1.877,2.271,0.289
H4,-3.177,2.376,-0.135
C5,2.300,-2.622,0.728
C6,-1.302,0.815,-1.623
C7,1.831,-1.072,2.498
C8,2.052,-1.632,-0.208
C9,1.578,-0.062,1.570
H10,1.741,-0.847,3.551
C11,-2.496,-1.330,-2.059
H12,2.136,-1.824,-1.269
O13,-0.297,2.750,1.259
C14,-2.583,1.590,0.336
C15,1.145,1.874,-0.411
C16,-1.475,-0.671,-1.515
H17,-2.124,1.239,-2.205
H18,-0.712,-1.199,-0.955
C19,2.190,-2.348,2.090
C20,1.692,-0.352,0.214
H21,2.582,-3.610,0.394
H22,2.382,-3.120,2.820
H23,-2.585,-2.402,-1.971
H24,-3.266,-0.810,-2.614
H25,-2.426,1.846,1.377
O26,1.461,0.548,-0.790
C27,-0.221,2.063,0.248
H28,-0.375,1.043,-2.142
H29,-3.118,0.645,0.257
N30,-1.293,1.461,-0.317

Bonds of each atom but hydrogen, with their lengths:
C5: C8 1.385, C19 1.394, H21 1.080
C6: C16 1.500, H17 1.093, H28 1.087, N30 1.457
C7: C9 1.395, H10 1.081, C19 1.387
C8: C5 1.385, H12 1.081, C20 1.395
C9: H2 1.080, C7 1.395, C20 1.391
C11: C16 1.331, H23 1.079, H24 1.082
O13: C27 1.225
C14: H4 1.092, H25 1.083, H29 1.089, N30 1.452
C15: H1 1.089, H3 1.088, O26 1.415, C27 1.528
C16: C6 1.500, C11 1.331, H18 1.084
C19: C5 1.394, C7 1.387, H22 1.080
C20: C8 1.395, C9 1.391, O26 1.368
O26: C15 1.415, C20 1.368
C27: O13 1.225, C15 1.528, N30 1.353
N30: C6 1.457, C14 1.452, C27 1.353

Double bonds: C11=C16, O13=C27
Aromatic bonds: C5:C8, C5:C19, C7:C9, C7:C19, C8:C20, C9:C20

SMILES: C=CCN(C)C(=O)COc1ccccc1

Atoms in the order of the SMILES: C11, C16, C6, N30, C14, C27, O13, C15, O26, C20, C8, C5, C19, C7, C9

atom,x (Å),y (Å),z (Å)
O1,1.005,0.972,-0.195
N2,-2.365,-0.255,-0.712
C3,2.327,0.529,0.120
O4,0.252,-1.612,1.580
O5,-0.448,0.367,2.136
H6,2.383,0.186,1.154
C7,0.040,0.004,-0.160
N8,-0.090,-0.464,1.335
H9,0.409,-1.847,-0.287
H10,-1.077,1.149,-1.565
O11,-2.480,-1.088,0.174
H12,-1.521,1.452,0.143
O13,-3.107,-0.122,-1.667
H14,2.961,1.398,-0.006
O15,0.309,-1.103,-0.904
C16,-1.235,0.703,-0.590
H17,2.635,-0.265,-0.556

Bonds of each atom but hydrogen, with their lengths:
O1: C3 1.429, C7 1.367
N2: O11 1.222, O13 1.217, C16 1.486
C3: O1 1.429, H6 1.091, H14 1.083, H17 1.087
O4: N8 1.223
O5: N8 1.208
C7: O1 1.367, N8 1.572, O15 1.361, C16 1.516
N8: O4 1.223, O5 1.208, C7 1.572
O11: N2 1.222
O13: N2 1.217
O15: C7 1.361, H9 0.972
C16: N2 1.486, C7 1.516, H10 1.084, H12 1.086

Double bonds: N2=O13, O4=N8

SMILES: CO[C@](O)(C[N+](=O)[O-])[N+](=O)[O-]

Atoms in the order of the SMILES: C3, O1, C7, O15, C16, N2, O13, O11, N8, O4, O5

atom,x (Å),y (Å),z (Å)
H1,-1.066,3.863,1.967
H2,0.032,1.643,1.915
H3,-2.180,3.411,-2.144
C4,1.347,-0.166,0.138
C5,-0.468,1.308,-0.142
H6,-2.171,4.749,-0.062
O7,0.053,0.015,-0.202
O8,2.096,0.729,0.434
C9,1.783,-1.588,0.099
C10,-1.070,3.283,1.055
H11,-1.041,-1.896,-0.049
C12,-1.060,-3.989,-0.112
C13,-1.697,3.030,-1.256
C14,-1.692,3.780,-0.086
C15,-0.455,2.037,1.037
C16,-0.448,-2.796,-0.050
H17,3.532,-2.542,0.507
C18,-1.080,1.784,-1.289
H19,1.519,-3.636,0.025
H20,-1.072,1.180,-2.184
N21,3.170,-1.680,0.138
C22,0.992,-2.685,0.021
H23,-0.496,-4.913,-0.118
H24,-2.137,-4.062,-0.160
H25,3.611,-0.859,0.520

Bonds of each atom but hydrogen, with their lengths:
C4: O7 1.350, O8 1.204, C9 1.488
C5: O7 1.395, C15 1.386, C18 1.384
O7: C4 1.350, C5 1.395
O8: C4 1.204
C9: C4 1.488, N21 1.391, C22 1.355
C10: H1 1.081, C14 1.391, C15 1.390
C12: C16 1.342, H23 1.083, H24 1.081
C13: H3 1.080, C14 1.390, C18 1.391
C14: H6 1.081, C10 1.391, C13 1.390
C15: H2 1.079, C5 1.386, C10 1.390
C16: H11 1.078, C12 1.342, C22 1.446
C18: C5 1.384, C13 1.391, H20 1.080
N21: C9 1.391, H17 1.005, H25 1.007
C22: C9 1.355, C16 1.446, H19 1.087

Double bonds: C4=O8, C9=C22, C12=C16
Aromatic bonds: C5:C15, C5:C18, C10:C14, C10:C15, C13:C14, C13:C18

SMILES: C=C/C=C(/N)C(=O)Oc1ccccc1

Atoms in the order of the SMILES: C12, C16, C22, C9, N21, C4, O8, O7, C5, C18, C13, C14, C10, C15

atom,x (Å),y (Å),z (Å)
C1,2.217,-0.687,-0.871
C2,0.003,-1.521,-1.284
N3,-1.505,1.462,1.426
H4,-1.594,0.379,-0.321
H5,-3.819,3.592,2.015
H6,-0.179,-2.966,-2.857
H7,-4.033,2.183,3.044
H8,3.768,-1.475,-2.130
C9,0.853,-0.680,-0.554
H10,2.900,-0.053,-0.325
C11,0.349,0.186,0.527
C12,1.850,-2.303,-2.616
H13,1.915,1.440,1.337
C14,1.301,0.583,1.621
C15,0.487,-2.319,-2.305
C16,2.359,-3.138,-3.665
O17,-3.543,1.481,0.430
C18,-3.309,2.737,2.451
H19,1.975,-0.240,1.861
H20,0.778,0.841,2.541
H21,-2.508,3.084,3.100
C22,2.714,-1.484,-1.892
N23,2.772,-3.815,-4.510
H24,-1.048,-1.570,-1.035
H25,-0.958,1.810,2.192
C26,-0.920,0.628,0.483
C27,-2.824,1.848,1.336

Bonds of each atom but hydrogen, with their lengths:
C1: C9 1.400, H10 1.080, C22 1.387
C2: C9 1.401, C15 1.383, H24 1.081
N3: H25 1.004, C26 1.388, C27 1.377
C9: C1 1.400, C2 1.401, C11 1.474
C11: C9 1.474, C14 1.504, C26 1.344
C12: C15 1.398, C16 1.434, C22 1.393
C14: C11 1.504, H13 1.092, H19 1.091, H20 1.089
C15: C2 1.383, H6 1.080, C12 1.398
C16: C12 1.434, N23 1.159
O17: C27 1.213
C18: H5 1.087, H7 1.088, H21 1.088, C27 1.506
C22: C1 1.387, H8 1.081, C12 1.393
N23: C16 1.159
C26: N3 1.388, H4 1.078, C11 1.344
C27: N3 1.377, O17 1.213, C18 1.506

Double bonds: C11=C26, O17=C27
Triple bond: C16#N23
Aromatic bonds: C1:C9, C1:C22, C2:C9, C2:C15, C12:C15, C12:C22

SMILES: CC(=O)N/C=C(\C)c1ccc(C#N)cc1

Atoms in the order of the SMILES: C18, C27, O17, N3, C26, C11, C14, C9, C2, C15, C12, C16, N23, C22, C1

atom,x (Å),y (Å),z (Å)
O1,1.212,0.263,-1.269
H2,0.711,-2.014,-0.181
C3,-1.109,-0.207,-1.355
H4,-0.916,-1.096,-1.962
H5,-0.567,-1.531,0.955
C6,-1.384,0.990,-2.253
H7,-1.982,-0.421,-0.733
H8,-0.525,1.194,-2.887
C9,0.610,0.090,2.814
S10,1.598,-0.913,1.702
H11,1.277,0.407,3.613
O12,2.606,0.011,1.100
H13,-1.581,1.882,-1.657
H14,0.224,0.959,2.287
H15,-2.251,0.810,-2.887
H16,1.965,0.372,-0.669
C17,0.334,-1.198,0.435
H18,-0.197,-0.517,3.221
C19,0.088,0.020,-0.451
H20,-0.114,0.898,0.177

Bonds of each atom but hydrogen, with their lengths:
O1: H16 0.969, C19 1.411
C3: H4 1.094, C6 1.521, H7 1.093, C19 1.517
C6: C3 1.521, H8 1.087, H13 1.091, H15 1.089
C9: S10 1.794, H11 1.088, H14 1.087, H18 1.089
S10: C9 1.794, O12 1.494, C17 1.812
O12: S10 1.494
C17: H2 1.090, H5 1.092, S10 1.812, C19 1.526
C19: O1 1.411, C3 1.517, C17 1.526, H20 1.098

Double bond: S10=O12

SMILES: CC[C@H](O)C[S@](C)=O

Atoms in the order of the SMILES: C6, C3, C19, O1, C17, S10, C9, O12

atom,x (Å),y (Å),z (Å)
C1,1.622,-0.168,-3.563
H2,-1.779,1.531,1.354
N3,0.053,0.670,1.014
H4,2.084,0.142,1.020
C5,-0.198,0.650,-0.327
C6,2.551,-0.504,-4.255
H7,0.209,1.254,-2.941
C8,-1.740,-0.365,2.375
H9,3.360,-0.799,-4.876
H10,1.201,-0.844,-0.955
H11,1.341,0.342,2.601
H12,-2.640,-0.076,2.929
N13,-1.989,-1.246,1.240
C14,0.524,0.242,-2.691
H15,-2.556,-2.035,1.516
H16,0.997,-1.113,1.646
H17,-2.486,-0.747,0.512
H18,-0.342,-0.397,-2.858
H19,1.817,0.791,-1.054
C20,1.179,-0.037,1.592
H21,-1.090,-0.892,3.077
C22,0.930,0.178,-1.223
H23,-0.712,1.486,2.764
O24,-1.267,1.016,-0.799
C25,-1.068,0.919,1.902

Bonds of each atom but hydrogen, with their lengths:
C1: C6 1.206, C14 1.461
N3: C5 1.364, C20 1.450, C25 1.452
C5: N3 1.364, C22 1.516, O24 1.225
C6: C1 1.206, H9 1.062
C8: H12 1.096, N13 1.458, H21 1.092, C25 1.524
N13: C8 1.458, H15 1.010, H17 1.013
C14: C1 1.461, H7 1.089, H18 1.089, C22 1.524
C20: N3 1.450, H4 1.085, H11 1.090, H16 1.093
C22: C5 1.516, H10 1.091, C14 1.524, H19 1.091
O24: C5 1.225
C25: H2 1.086, N3 1.452, C8 1.524, H23 1.091

Double bond: C5=O24
Triple bond: C1#C6

SMILES: C#CCCC(=O)N(C)CCN

Atoms in the order of the SMILES: C6, C1, C14, C22, C5, O24, N3, C20, C25, C8, N13

atom,x (Å),y (Å),z (Å)
H1,-1.155,1.450,-0.918
C2,-1.607,-1.339,-0.076
H3,0.797,0.260,-1.423
C4,-0.797,0.899,-0.049
H5,-0.415,1.619,0.670
H6,-2.280,-2.181,-0.009
H7,-1.920,-0.035,1.594
F8,2.155,1.826,0.269
C9,-0.399,-1.379,-0.640
C10,2.424,0.513,0.347
C11,0.302,-0.063,-0.509
C12,-1.925,0.011,0.503
F13,3.230,0.318,1.378
H14,-2.910,0.369,0.204
F15,3.098,0.205,-0.770
O16,1.331,-0.232,0.513
H17,0.070,-2.243,-1.084

Bonds of each atom but hydrogen, with their lengths:
C2: H6 1.080, C9 1.334, C12 1.503
C4: H1 1.089, H5 1.087, C11 1.531, C12 1.538
F8: C10 1.343
C9: C2 1.334, C11 1.497, H17 1.079
C10: F8 1.343, F13 1.323, F15 1.340, O16 1.333
C11: H3 1.088, C4 1.531, C9 1.497, O16 1.460
C12: C2 1.503, C4 1.538, H7 1.092, H14 1.090
F13: C10 1.323
F15: C10 1.340
O16: C10 1.333, C11 1.460

Double bond: C2=C9

SMILES: FC(F)(F)O[C@H]1C=CCC1

Atoms in the order of the SMILES: F15, C10, F13, F8, O16, C11, C9, C2, C12, C4

atom,x (Å),y (Å),z (Å)
H1,0.182,-2.347,0.893
C2,-0.257,-0.145,0.826
F3,-0.192,2.871,0.143
H4,-1.777,-1.870,-2.443
F5,1.419,3.357,-1.206
H6,-3.325,-2.104,-1.601
O7,-1.900,-1.211,-0.482
C8,1.117,2.710,-0.094
H9,1.264,1.104,1.795
C10,-0.810,-0.323,-0.567
H11,2.708,-0.883,1.450
F12,1.759,3.305,0.921
O13,1.459,1.428,-0.239
H14,0.458,-1.487,2.419
C15,1.108,0.571,0.858
H16,-1.134,0.641,-0.976
C17,0.489,-1.403,1.335
H18,-2.859,-0.486,-2.171
H19,-1.029,0.268,1.472
C20,-2.491,-1.423,-1.743
C21,1.817,-0.778,0.839
H22,2.041,-1.071,-0.184
H23,-0.046,-0.727,-1.244

Bonds of each atom but hydrogen, with their lengths:
C2: C10 1.509, C15 1.542, C17 1.549, H19 1.088
F3: C8 1.340
F5: C8 1.321
O7: C10 1.408, C20 1.409
C8: F3 1.340, F5 1.321, F12 1.340, O13 1.335
C10: C2 1.509, O7 1.408, H16 1.096, H23 1.098
F12: C8 1.340
O13: C8 1.335, C15 1.436
C15: C2 1.542, H9 1.089, O13 1.436, C21 1.524
C17: H1 1.087, C2 1.549, H14 1.088, C21 1.549
C20: H4 1.095, H6 1.086, O7 1.409, H18 1.094
C21: H11 1.085, C15 1.524, C17 1.549, H22 1.087

SMILES: COC[C@H]1CC[C@H]1OC(F)(F)F

Atoms in the order of the SMILES: C20, O7, C10, C2, C17, C21, C15, O13, C8, F5, F3, F12